**Bond dissociation enthalpy by substituent (computed, isolated molecules, 298.15 K, ±3 kJ/mol)**

substituent,molecule,product,bond dissociation enthalpy (kJ/mol)
bromo,O=C(C[N+](=O)[O-])Nc1cccc(Br)c1,[NH]C(=O)C[N+](=O)[O-] + Brc1c[c]ccc1,471.2
fluoro,O=C(C[N+](=O)[O-])Nc1cccc(F)c1,[NH]C(=O)C[N+](=O)[O-] + Fc1c[c]ccc1,471.4
chloro,O=C(C[N+](=O)[O-])Nc1cccc(Cl)c1,[NH]C(=O)C[N+](=O)[O-] + Clc1c[c]ccc1,471.6
cyano,N#Cc1cccc(NC(=O)C[N+](=O)[O-])c1,N#Cc1c[c]ccc1 + [NH]C(=O)C[N+](=O)[O-],471.9
nitro,O=C(C[N+](=O)[O-])Nc1cccc([N+](=O)[O-])c1,[NH]C(=O)C[N+](=O)[O-] + O=[N+]([O-])c1c[c]ccc1,472.4
ethynyl,C#Cc1cccc(NC(=O)C[N+](=O)[O-])c1,C#Cc1c[c]ccc1 + [NH]C(=O)C[N+](=O)[O-],472.5
H,O=C(C[N+](=O)[O-])Nc1ccccc1,[NH]C(=O)C[N+](=O)[O-] + [c]1ccccc1,472.6
trifluoromethyl,O=C(C[N+](=O)[O-])Nc1cccc(C(F)(F)F)c1,[NH]C(=O)C[N+](=O)[O-] + FC(F)(F)c1c[c]ccc1,472.8
formyl,O=Cc1cccc(NC(=O)C[N+](=O)[O-])c1,O=Cc1c[c]ccc1 + [NH]C(=O)C[N+](=O)[O-],472.8
methylsulfonyl,CS(=O)(=O)c1cccc(NC(=O)C[N+](=O)[O-])c1,CS(=O)(=O)c1c[c]ccc1 + [NH]C(=O)C[N+](=O)[O-],473.0
hydroxymethyl,O=C(C[N+](=O)[O-])Nc1cccc(CO)c1,[NH]C(=O)C[N+](=O)[O-] + OCc1c[c]ccc1,473.1
carboxy,O=C(C[N+](=O)[O-])Nc1cccc(C(=O)O)c1,[NH]C(=O)C[N+](=O)[O-] + O=C(O)c1c[c]ccc1,473.2
methyl,Cc1cccc(NC(=O)C[N+](=O)[O-])c1,Cc1c[c]ccc1 + [NH]C(=O)C[N+](=O)[O-],473.3
cyclopropyl,O=C(C[N+](=O)[O-])Nc1cccc(C2CC2)c1,[NH]C(=O)C[N+](=O)[O-] + [c]1cccc(C2CC2)c1,473.4
acetyl,CC(=O)c1cccc(NC(=O)C[N+](=O)[O-])c1,CC(=O)c1c[c]ccc1 + [NH]C(=O)C[N+](=O)[O-],473.5
methoxycarbonyl,COC(=O)c1cccc(NC(=O)C[N+](=O)[O-])c1,COC(=O)c1c[c]ccc1 + [NH]C(=O)C[N+](=O)[O-],473.5
mercapto,O=C(C[N+](=O)[O-])Nc1cccc(S)c1,[NH]C(=O)C[N+](=O)[O-] + Sc1c[c]ccc1,473.5
ethyl,CCc1cccc(NC(=O)C[N+](=O)[O-])c1,CCc1c[c]ccc1 + [NH]C(=O)C[N+](=O)[O-],473.6
acetoxy,CC(=O)Oc1cccc(NC(=O)C[N+](=O)[O-])c1,CC(=O)Oc1c[c]ccc1 + [NH]C(=O)C[N+](=O)[O-],473.6
vinyl,C=Cc1cccc(NC(=O)C[N+](=O)[O-])c1,C=Cc1c[c]ccc1 + [NH]C(=O)C[N+](=O)[O-],473.9
isopropyl,CC(C)c1cccc(NC(=O)C[N+](=O)[O-])c1,CC(C)c1c[c]ccc1 + [NH]C(=O)C[N+](=O)[O-],474.2
tert-butyl,CC(C)(C)c1cccc(NC(=O)C[N+](=O)[O-])c1,CC(C)(C)c1c[c]ccc1 + [NH]C(=O)C[N+](=O)[O-],474.4
aminomethyl,NCc1cccc(NC(=O)C[N+](=O)[O-])c1,NCc1c[c]ccc1 + [NH]C(=O)C[N+](=O)[O-],474.7
methylthio,CSc1cccc(NC(=O)C[N+](=O)[O-])c1,CSc1c[c]ccc1 + [NH]C(=O)C[N+](=O)[O-],475.0
methoxy,COc1cccc(NC(=O)C[N+](=O)[O-])c1,COc1c[c]ccc1 + [NH]C(=O)C[N+](=O)[O-],475.2
amino,Nc1cccc(NC(=O)C[N+](=O)[O-])c1,Nc1c[c]ccc1 + [NH]C(=O)C[N+](=O)[O-],475.5
carbamoyl,NC(=O)c1cccc(NC(=O)C[N+](=O)[O-])c1,NC(=O)c1c[c]ccc1 + [NH]C(=O)C[N+](=O)[O-],475.5
hydroxy,O=C(C[N+](=O)[O-])Nc1cccc(O)c1,[NH]C(=O)C[N+](=O)[O-] + Oc1c[c]ccc1,475.7
dimethylamino,CN(C)c1cccc(NC(=O)C[N+](=O)[O-])c1,CN(C)c1c[c]ccc1 + [NH]C(=O)C[N+](=O)[O-],476.1
acetamido,CC(=O)Nc1cccc(NC(=O)C[N+](=O)[O-])c1,CC(=O)Nc1c[c]ccc1 + [NH]C(=O)C[N+](=O)[O-],476.1